Calculated conformers (isolated molecules, atoms numbered as in the SMILES, hydrogens last, from a machine-learned potential, ±0.4 kJ/mol)

C[C@@H]1CNS[C@@H](C(=O)O[C@H]2C[C@@H]2CS(N)(=O)=O)[C@@H](C#N)C1:

{"conformer": "1", "shape": "S5-C6-C7-O8 -166°; C6-C7-O9-C10 171°; C7-O9-C10-C11 -150°; C11-C12-C13-S14 79°; C12-C13-S14-N15 57°", "relative_energy_kj_per_mol": 0.0}
{"conformer": "2", "shape": "S5-C6-C7-O8 124°; C6-C7-O9-C10 179°; C7-O9-C10-C11 98°; C11-C12-C13-S14 79°; C12-C13-S14-N15 177°", "relative_energy_kj_per_mol": 3.3}
{"conformer": "3", "shape": "S5-C6-C7-O8 -153°; C6-C7-O9-C10 172°; C7-O9-C10-C11 -155°; C11-C12-C13-S14 78°; C12-C13-S14-N15 57°", "relative_energy_kj_per_mol": 4.9}
{"conformer": "4", "shape": "S5-C6-C7-O8 -169°; C6-C7-O9-C10 173°; C7-O9-C10-C11 -170°; C11-C12-C13-S14 -149°; C12-C13-S14-N15 76°; hydrogen bond N15-H···O8 1.99 Å", "relative_energy_kj_per_mol": 7.7}
{"conformer": "5", "shape": "S5-C6-C7-O8 96°; C6-C7-O9-C10 -20°; C7-O9-C10-C11 -155°; C11-C12-C13-S14 -164°; C12-C13-S14-N15 -56°; hydrogen bond N15-H···N20 2.08 Å", "relative_energy_kj_per_mol": 9.7}

C[C@@H]1CNS[C@@H](C(=O)O[C@H]2C[C@H]2CS(N)(=O)=O)[C@H](C#N)C1:

{"conformer": "1", "shape": "S5-C6-C7-O8 -111°; C6-C7-O9-C10 -175°; C7-O9-C10-C11 56°; C11-C12-C13-S14 158°; C12-C13-S14-N15 -49°; hydrogen bond N4-H···O17 2.12 Å", "relative_energy_kj_per_mol": 0.0}
{"conformer": "2", "shape": "S5-C6-C7-O8 95°; C6-C7-O9-C10 172°; C7-O9-C10-C11 179°; C11-C12-C13-S14 167°; C12-C13-S14-N15 -168°; hydrogen bond N4-H···O16 1.99 Å", "relative_energy_kj_per_mol": 0.5}
{"conformer": "3", "shape": "S5-C6-C7-O8 93°; C6-C7-O9-C10 177°; C7-O9-C10-C11 -151°; C11-C12-C13-S14 -84°; C12-C13-S14-N15 68°", "relative_energy_kj_per_mol": 2.9}
{"conformer": "4", "shape": "S5-C6-C7-O8 123°; C6-C7-O9-C10 176°; C7-O9-C10-C11 132°; C11-C12-C13-S14 169°; C12-C13-S14-N15 -175°; hydrogen bond N4-H···O16 2.03 Å", "relative_energy_kj_per_mol": 3.5}
{"conformer": "5", "shape": "S5-C6-C7-O8 -87°; C6-C7-O9-C10 -175°; C7-O9-C10-C11 120°; C11-C12-C13-S14 165°; C12-C13-S14-N15 -45°; hydrogen bond N15-H···N20 2.24 Å", "relative_energy_kj_per_mol": 5.8}